Geometry of O=C(Cc1ccco1)[C@H](O)C(F)F, C8H8F2O3, computed (isolated molecules, Å, at the energy minimum):

21
O=C(Cc1ccco1)[C@H](O)C(F)F C8H8F2O3
H -0.5705 -1.5492 -2.7734
F 2.0289 -1.7657 0.4128
C -0.7597 -1.0504 -0.5924
H -2.4903 1.8418 1.1323
C 0.6848 2.6270 1.0513
H -0.9110 4.0878 1.2256
C -0.5929 3.0648 1.1374
O -1.7609 -1.3371 -1.2076
O 0.3702 -1.3365 -2.6883
H -0.0386 -1.1687 1.4252
C 0.5774 -1.0771 -1.3330
H -1.7840 -0.8781 1.2426
C -1.4168 1.8937 1.0918
O 0.7208 1.2685 0.9569
H 1.6381 3.1211 1.0508
C 1.4958 -2.1558 -0.7739
C -0.5724 0.8373 0.9875
H 2.3012 -2.3818 -1.4686
F 0.7963 -3.2958 -0.5420
H 1.0816 -0.1167 -1.1951
C -0.7978 -0.6291 0.8600

Rotational constants (GHz): 1.413, 0.515, 0.458